**Conformers (computed, isolated molecules, atoms numbered as in the SMILES, hydrogens last, from a machine-learned potential, ±0.1 kcal/mol)**

N#CCCOC(=O)OCC(F)F

| conformer | shape | relative energy (kcal/mol) |
| --- | --- | --- |
| 1 | C2-C3-C4-O5 176°; C3-C4-O5-C6 80°; C4-O5-C6-O7 -1°; O5-C6-O8-C9 178°; C6-O8-C9-C10 79° | 0.00 |
| 2 | C2-C3-C4-O5 176°; C3-C4-O5-C6 81°; C4-O5-C6-O7 -1°; O5-C6-O8-C9 -178°; C6-O8-C9-C10 -79° | 0.02 |
| 3 | C2-C3-C4-O5 60°; C3-C4-O5-C6 78°; C4-O5-C6-O7 -1°; O5-C6-O8-C9 178°; C6-O8-C9-C10 80° | 0.16 |
| 4 | C2-C3-C4-O5 -180°; C3-C4-O5-C6 179°; C4-O5-C6-O7 0°; O5-C6-O8-C9 178°; C6-O8-C9-C10 79° | 0.32 |
| 5 | C2-C3-C4-O5 67°; C3-C4-O5-C6 -174°; C4-O5-C6-O7 0°; O5-C6-O8-C9 -178°; C6-O8-C9-C10 -78° | 0.48 |

19
N#CCCOC(=O)OCC(F)F conformer 1, 0.00 kcal/mol
N -2.464 -0.880 4.385
C -1.719 -0.437 3.621
C -0.813 0.127 2.623
C -1.566 0.421 1.332
O -0.700 1.065 0.392
C 0.114 0.245 -0.267
O 0.190 -0.948 -0.123
O 0.834 0.977 -1.117
C 1.796 0.238 -1.869
C 1.148 -0.482 -3.027
F 0.585 0.416 -3.870
F 2.128 -1.128 -3.706
H -0.012 -0.584 2.431
H -0.378 1.046 3.015
H -2.369 1.130 1.504
H -1.964 -0.494 0.902
H 2.493 0.973 -2.259
H 2.306 -0.484 -1.237
H 0.389 -1.203 -2.731

19
N#CCCOC(=O)OCC(F)F conformer 2, 0.02 kcal/mol
N -1.537 3.220 3.495
C -0.937 2.640 2.695
C -0.217 1.916 1.650
C -1.032 1.902 0.364
O -0.287 1.275 -0.685
C -0.310 -0.056 -0.665
O -0.879 -0.745 0.142
O 0.411 -0.494 -1.697
C 0.437 -1.914 -1.843
C 1.400 -2.550 -0.868
F 1.410 -3.882 -1.117
F 2.651 -2.079 -1.083
H -0.038 0.896 1.986
H 0.743 2.400 1.477
H -1.217 2.912 0.011
H -1.975 1.381 0.510
H 0.789 -2.100 -2.852
H -0.554 -2.334 -1.695
H 1.144 -2.388 0.176

19
N#CCCOC(=O)OCC(F)F conformer 3, 0.16 kcal/mol
N -3.380 -1.911 -1.950
C -2.613 -2.089 -1.103
C -1.631 -2.317 -0.044
C -0.204 -2.129 -0.533
O 0.017 -0.802 -1.023
C 0.197 0.116 -0.078
O 0.174 -0.075 1.111
O 0.410 1.285 -0.678
C 0.588 2.389 0.208
C 1.990 2.413 0.769
F 2.091 3.499 1.575
F 2.885 2.560 -0.236
H -1.830 -1.641 0.786
H -1.745 -3.337 0.323
H 0.488 -2.337 0.279
H 0.007 -2.772 -1.381
H -0.126 2.344 1.027
H 0.432 3.279 -0.392
H 2.251 1.525 1.339

19
N#CCCOC(=O)OCC(F)F conformer 4, 0.32 kcal/mol
N -2.456 2.099 -4.228
C -2.335 1.360 -3.348
C -2.150 0.438 -2.230
C -0.783 0.634 -1.599
O -0.720 -0.316 -0.529
C 0.430 -0.297 0.142
O 1.367 0.420 -0.083
O 0.355 -1.215 1.108
C 1.540 -1.347 1.891
C 1.647 -0.243 2.916
F 0.598 -0.305 3.770
F 2.777 -0.461 3.634
H -2.251 -0.585 -2.590
H -2.930 0.612 -1.491
H -0.665 1.641 -1.205
H 0.018 0.443 -2.310
H 2.423 -1.336 1.257
H 1.448 -2.297 2.408
H 1.687 0.755 2.487

C[P@@](CCCO)[C@@H]1CCCC[C@@H]2CSCC[C@H]21

| conformer | shape | relative energy (kcal/mol) |
| --- | --- | --- |
| 1 | C1-P2-C3-C4 -173°; P2-C3-C4-C5 56°; C3-C4-C5-O6 -77°; C4-C5-O6-H27 68°; C1-P2-C7-C8 -62° | 0.00 |
| 2 | C1-P2-C3-C4 -66°; P2-C3-C4-C5 -59°; C3-C4-C5-O6 76°; C4-C5-O6-H27 -70°; C1-P2-C7-C8 -170° | 0.98 |
| 3 | C1-P2-C3-C4 -78°; P2-C3-C4-C5 -61°; C3-C4-C5-O6 78°; C4-C5-O6-H27 -63°; C1-P2-C7-C8 -56° | 1.91 |
| 4 | C1-P2-C3-C4 -71°; P2-C3-C4-C5 -174°; C3-C4-C5-O6 -177°; C4-C5-O6-H27 -63°; C1-P2-C7-C8 -63° | 1.95 |
| 5 | C1-P2-C3-C4 -79°; P2-C3-C4-C5 -61°; C3-C4-C5-O6 79°; C4-C5-O6-H27 -63°; C1-P2-C7-C8 -62° | 2.27 |